Enthalpies of homolysis, computed (isolated molecules, 298.15 K, some bonds left out, ±0.5 kcal/mol)

CC(=O)NCC(C)CC(C)C

bond  radicals formed                                enthalpy of homolysis (kcal/mol)
C-C   [CH2]NC(C)=O + C[CH]CC(C)C                     81.9
C-C   C[CH]CC(C)CNC(C)=O + methyl radical, [CH3]     87.3
C-C   [CH2]C(C)CNC(C)=O + isopropyl radical, C[CH]C  87.4
C-C   CC(=O)NC[CH]CC(C)C + methyl radical, [CH3]     88.3
C-C   methyl radical, [CH3] + CC(C)CC(C)CN[C]=O      88.3
C-C   C[CH]CNC(C)=O + [CH2]C(C)C                     88.4
C-H   CC(=O)N[CH]C(C)CC(C)C + hydrogen atom, [H]     94.8
C-N   acetyl radical, C[C]=O + CC(C)CC(C)C[NH]       96.6
C-N   CC([NH])=O + [CH2]C(C)CC(C)C                   96.6
C-H   C[C](C)CC(C)CNC(C)=O + hydrogen atom, [H]      96.9
C-H   C[C](CNC(C)=O)CC(C)C + hydrogen atom, [H]      97.1
C-H   [CH2]C(=O)NCC(C)CC(C)C + hydrogen atom, [H]    99.0
C-H   CC(=O)NCC(C)[CH]C(C)C + hydrogen atom, [H]     99.2
C-H   [CH2]C(CNC(C)=O)CC(C)C + hydrogen atom, [H]    101.7
C-H   [CH2]C(C)CC(C)CNC(C)=O + hydrogen atom, [H]    101.7
N-H   CC(=O)[N]CC(C)CC(C)C + hydrogen atom, [H]      107.2

Brn1cccc1

bond  radicals formed                   enthalpy of homolysis (kcal/mol)
Br-N  bromine atom, [Br] + C1=C[N]C=C1  38.6
C-H   Brn1c[c]cc1 + hydrogen atom, [H]  119.0
C-H   Brn1[c]ccc1 + hydrogen atom, [H]  121.1

CC(=O)C1CC(Cc2ccccc2)CCC1=O

bond  radicals formed                                         enthalpy of homolysis (kcal/mol)
C-C   acetyl radical, C[C]=O + O=C1[CH]CC(Cc2ccccc2)CC1       73.9
C-C   CC(=O)C1C[CH]CCC1=O + benzyl radical, [CH2]c1ccccc1     77.7
C-C   methyl radical, [CH3] + O=[C]C1CC(Cc2ccccc2)CCC1=O      84.9
C-H   CC(=O)C1CC([CH]c2ccccc2)CCC1=O + hydrogen atom, [H]     87.7
C-H   CC(=O)[C]1CC(Cc2ccccc2)CCC1=O + hydrogen atom, [H]      87.8
C-H   CC(=O)C1CC(Cc2ccccc2)C[CH]C1=O + hydrogen atom, [H]     90.8
C-H   [CH2]C(=O)C1CC(Cc2ccccc2)CCC1=O + hydrogen atom, [H]    95.9
C-H   CC(=O)C1C[C](Cc2ccccc2)CCC1=O + hydrogen atom, [H]      97.1
C-H   CC(=O)C1[CH]C(Cc2ccccc2)CCC1=O + hydrogen atom, [H]     98.1
C-H   CC(=O)C1CC(Cc2ccccc2)[CH]CC1=O + hydrogen atom, [H]     99.3
C-C   [CH2]C1CCC(=O)C(C(C)=O)C1 + phenyl radical, [c]1ccccc1  103.7
C-H   CC(=O)C1CC(Cc2c[c]ccc2)CCC1=O + hydrogen atom, [H]      112.2
C-H   CC(=O)C1CC(Cc2[c]cccc2)CCC1=O + hydrogen atom, [H]      112.5
C-H   CC(=O)C1CC(Cc2cc[c]cc2)CCC1=O + hydrogen atom, [H]      113.0

CC(=O)OCCC1CCC1

bond  radicals formed                           enthalpy of homolysis (kcal/mol)
C-C   [CH2]OC(C)=O + [CH2]C1CCC1                88.8
C-O   CC([O])=O + [CH2]CC1CCC1                  89.4
C-C   [CH2]COC(C)=O + [CH]1CCC1                 91.5
C-C   methyl radical, [CH3] + O=[C]OCCC1CCC1    93.9
C-H   CC(=O)O[CH]CC1CCC1 + hydrogen atom, [H]   98.0
C-H   [CH2]C(=O)OCCC1CCC1 + hydrogen atom, [H]  98.8
C-H   CC(=O)OCC[C]1CCC1 + hydrogen atom, [H]    98.8
C-H   CC(=O)OC[CH]C1CCC1 + hydrogen atom, [H]   98.8
C-O   acetyl radical, C[C]=O + [O]CCC1CCC1      100.0
C-H   CC(=O)OCCC1C[CH]C1 + hydrogen atom, [H]   100.1
C-H   CC(=O)OCCC1[CH]CC1 + hydrogen atom, [H]   100.6

CC(C)C(CN(C)C)C(=O)O

bond  radicals formed                                enthalpy of homolysis (kcal/mol)
C-C   CC(C)[CH]C(=O)O + [CH2]N(C)C                   75.7
C-N   C[N]CC(C(=O)O)C(C)C + methyl radical, [CH3]    79.9
C-N   [CH2]C(C(=O)O)C(C)C + C[N]C                    81.4
C-C   isopropyl radical, C[CH]C + CN(C)C[CH]C(=O)O   81.8
C-H   CC(C)[C](CN(C)C)C(=O)O + hydrogen atom, [H]    91.3
C-C   CC(C)[CH]CN(C)C + O=[C]O                       92.5
C-H   [CH2]N(C)CC(C(=O)O)C(C)C + hydrogen atom, [H]  94.2
C-H   CC(C)C([CH]N(C)C)C(=O)O + hydrogen atom, [H]   94.4
C-H   C[C](C)C(CN(C)C)C(=O)O + hydrogen atom, [H]    96.5
C-H   [CH2]C(C)C(CN(C)C)C(=O)O + hydrogen atom, [H]  100.9
O-H   CC(C)C(CN(C)C)C([O])=O + hydrogen atom, [H]    105.3
C-O   CC(C)C([C]=O)CN(C)C + hydroxyl radical, [OH]   110.8

CC(=O)NC1OC1CN

bond  radicals formed                           enthalpy of homolysis (kcal/mol)
C-N   [CH2]C1OC1NC(C)=O + amino radical, [NH2]  86.5
C-C   methyl radical, [CH3] + NCC1OC1N[C]=O     88.8
C-H   CC(=O)NC1OC1[CH]N + hydrogen atom, [H]    89.5
C-C   CC(=O)NC1[CH]O1 + [CH2]N                  91.1
C-N   acetyl radical, C[C]=O + [NH]C1OC1CN      94.5
C-H   [CH2]C(=O)NC1OC1CN + hydrogen atom, [H]   101.1
C-H   CC(=O)NC1O[C]1CN + hydrogen atom, [H]     101.1
N-H   CC(=O)NC1OC1C[NH] + hydrogen atom, [H]    102.0
C-H   CC(=O)N[C]1OC1CN + hydrogen atom, [H]     104.1
C-N   CC([NH])=O + NCC1[CH]O1                   105.6
N-H   CC(=O)[N]C1OC1CN + hydrogen atom, [H]     108.3

CSC(NC(=O)c1ccccc1)C(F)(F)F

bond  radicals formed                                       enthalpy of homolysis (kcal/mol)
C-S   C[S] + O=C(N[CH]C(F)(F)F)c1ccccc1                     65.4
C-S   methyl radical, [CH3] + O=C(NC([S])C(F)(F)F)c1ccccc1  76.2
C-N   CS[CH]C(F)(F)F + [NH]C(=O)c1ccccc1                    86.5
C-C   CS[CH]NC(=O)c1ccccc1 + F[C](F)F                       87.4
C-H   CS[C](NC(=O)c1ccccc1)C(F)(F)F + hydrogen atom, [H]    93.8
C-H   [CH2]SC(NC(=O)c1ccccc1)C(F)(F)F + hydrogen atom, [H]  95.5
C-N   CSC([NH])C(F)(F)F + O=[C]c1ccccc1                     96.1
C-C   CSC(N[C]=O)C(F)(F)F + phenyl radical, [c]1ccccc1      102.7
N-H   CSC([N]C(=O)c1ccccc1)C(F)(F)F + hydrogen atom, [H]    105.0
C-H   CSC(NC(=O)c1[c]cccc1)C(F)(F)F + hydrogen atom, [H]    111.0
C-H   CSC(NC(=O)c1cc[c]cc1)C(F)(F)F + hydrogen atom, [H]    113.0
C-H   CSC(NC(=O)c1c[c]ccc1)C(F)(F)F + hydrogen atom, [H]    113.1
C-F   CSC(NC(=O)c1ccccc1)[C](F)F + fluorine atom, [F]       126.7

O=[N+]([O-])C1CCC(Cl)CC1

bond  radicals formed                                   enthalpy of homolysis (kcal/mol)
C-N   O=[N+][O-] + ClC1CC[CH]CC1                        62.2
C-Cl  O=[N+]([O-])C1CC[CH]CC1 + chlorine atom, [Cl]     85.4
C-H   O=[N+]([O-])[C]1CCC(Cl)CC1 + hydrogen atom, [H]   94.0
C-H   O=[N+]([O-])C1CC[C](Cl)CC1 + hydrogen atom, [H]   96.8
C-H   O=[N+]([O-])C1C[CH]C(Cl)CC1 + hydrogen atom, [H]  98.6
C-H   O=[N+]([O-])C1[CH]CC(Cl)CC1 + hydrogen atom, [H]  99.5